## Heats of reaction (computed, gas phase, 298.15 K, from a machine-learned potential, ±3 kJ/mol)

reaction: type | heat of reaction (kJ/mol)
- CC(=O)Oc1ccnc(-c2ccccc2)c1 + chlorine (ClCl) ⇌ CC(=O)Oc1ccnc(-c2cccc(Cl)c2)c1 + hydrogen chloride (Cl): chlorination of the aromatic ring | -123
- COC1COC(ON=O)C1 + water (O) ⇌ COC1COC(O)C1 + O=NO: hydrolysis of the nitrite | 11
- COC1CCCC1C(C)(C)C + methane (C) ⇌ isobutane (CC(C)C) + COC1CCCC1C: exchange of groups with methane | 15
- CC(=O)N(C)CCF + methane (C) ⇌ CC(=O)N(C)C + CCF: exchange of groups with methane | 18